**Computed molecules in contact (isolated molecules, best geometry found, against the relaxed molecules far apart, ±0.004 eV)**

pair                                   energy gained on contact (eV)
CC#C[C@@H](O)S with methanethiol (CS)  0.220

18
CC#C[C@@H](O)S and CS, energy gained on contact 0.220 eV
C -0.905 3.164 -0.349
C -0.878 1.892 0.367
C -0.868 0.839 0.956
C -0.850 -0.447 1.649
O -1.453 -1.484 0.936
S 0.892 -0.947 2.037
H -0.012 3.282 -0.961
H -0.952 3.995 0.352
H -1.775 3.216 -0.999
H -1.385 -0.375 2.591
H -1.081 -1.487 0.039
H 1.355 0.287 2.264
C 1.537 -2.437 -1.509
S 0.272 -1.200 -1.891
H 2.490 -2.162 -1.949
H 1.196 -3.370 -1.950
H 1.635 -2.556 -0.435
H 0.782 -0.212 -1.147